**Electron affinities of radicals, calculated (gas phase, 298.15 K, from a machine-learned potential, ±0.02 eV)**

radical: anion; electron affinity (eV)
CN(C[Si](C)(C)C)C(=O)[CH]S: CN(C[Si](C)(C)C)C(=O)[CH-]S; 1.499
COC(=O)[CH]NC(=O)C(N)[N+](=O)[O-]: COC(=O)[CH-]NC(=O)C(N)[N+](=O)[O-]; 2.134
CN(C[Si](C)(C)C)C(=O)C[S]: CN(C[Si](C)(C)C)C(=O)C[S-]; 2.544
COC(=O)C[N]C(=O)C(N)[N+](=O)[O-]: COC(=O)C[N-]C(=O)C(N)[N+](=O)[O-]; 3.637